Effects of one substituent (computed, gas phase, 298.15 K, from a machine-learned potential, ±2 kJ/mol)

Bond dissociation enthalpy:

substituent: molecule; product; bond dissociation enthalpy (kJ/mol)
bromo: CC(=O)OC(C)CCBr; C[CH]OC(C)=O + [CH2]CBr; 365
methylthio: CSCCC(C)OC(C)=O; [CH2]CSC + C[CH]OC(C)=O; 369
tert-butyl: CC(=O)OC(C)CCC(C)(C)C; C[CH]OC(C)=O + [CH2]CC(C)(C)C; 371
H: CCC(C)OC(C)=O; [CH2]C + C[CH]OC(C)=O; 371
aminomethyl: CC(=O)OC(C)CCCN; C[CH]OC(C)=O + [CH2]CCN; 372
isopropyl: CC(=O)OC(C)CCC(C)C; C[CH]OC(C)=O + [CH2]CC(C)C; 372
methylsulfonyl: CC(=O)OC(C)CCS(C)(=O)=O; C[CH]OC(C)=O + [CH2]CS(C)(=O)=O; 372
ethyl: CCCCC(C)OC(C)=O; [CH2]CCC + C[CH]OC(C)=O; 373
methyl: CCCC(C)OC(C)=O; [CH2]CC + C[CH]OC(C)=O; 373
chloro: CC(=O)OC(C)CCCl; C[CH]OC(C)=O + [CH2]CCl; 373
dimethylamino: CC(=O)OC(C)CCN(C)C; C[CH]OC(C)=O + [CH2]CN(C)C; 373
mercapto: CC(=O)OC(C)CCS; C[CH]OC(C)=O + [CH2]CS; 373
hydroxymethyl: CC(=O)OC(C)CCCO; C[CH]OC(C)=O + [CH2]CCO; 373
cyclopropyl: CC(=O)OC(C)CCC1CC1; C[CH]OC(C)=O + [CH2]CC1CC1; 374
formyl: CC(=O)OC(C)CCC=O; C[CH]OC(C)=O + [CH2]CC=O; 374
vinyl: C=CCCC(C)OC(C)=O; [CH2]CC=C + C[CH]OC(C)=O; 375
benzyl: CC(=O)OC(C)CCCc1ccccc1; C[CH]OC(C)=O + [CH2]CCc1ccccc1; 375
carboxy: CC(=O)OC(C)CCC(=O)O; C[CH]OC(C)=O + [CH2]CC(=O)O; 376
fluoro: CC(=O)OC(C)CCF; C[CH]OC(C)=O + [CH2]CF; 377
trifluoromethyl: CC(=O)OC(C)CCC(F)(F)F; C[CH]OC(C)=O + [CH2]CC(F)(F)F; 377
methoxycarbonyl: COC(=O)CCC(C)OC(C)=O; [CH2]CC(=O)OC + C[CH]OC(C)=O; 377
methoxy: COCCC(C)OC(C)=O; [CH2]COC + C[CH]OC(C)=O; 377
phenyl: CC(=O)OC(C)CCc1ccccc1; C[CH]OC(C)=O + [CH2]Cc1ccccc1; 378
ethynyl: C#CCCC(C)OC(C)=O; C#CC[CH2] + C[CH]OC(C)=O; 378
cyano: CC(=O)OC(C)CCC#N; C[CH]OC(C)=O + [CH2]CC#N; 379
amino: CC(=O)OC(C)CCN; C[CH]OC(C)=O + [CH2]CN; 380
acetyl: CC(=O)CCC(C)OC(C)=O; [CH2]CC(C)=O + C[CH]OC(C)=O; 380
nitro: CC(=O)OC(C)CC[N+](=O)[O-]; C[CH]OC(C)=O + [CH2]C[N+](=O)[O-]; 380
carbamoyl: CC(=O)OC(C)CCC(N)=O; C[CH]OC(C)=O + [CH2]CC(N)=O; 384
acetoxy: CC(=O)OCCC(C)OC(C)=O; [CH2]COC(C)=O + C[CH]OC(C)=O; 384
hydroxy: CC(=O)OC(C)CCO; C[CH]OC(C)=O + [CH2]CO; 386
acetamido: CC(=O)NCCC(C)OC(C)=O; [CH2]CNC(C)=O + C[CH]OC(C)=O; 390

tert-butyl: C=CC(OC(C)=N)C(C)(C)C; C=CC(OC(C)=[N])C(C)(C)C + [H]; 406
cyclobutyl: C=CC(OC(C)=N)C1CCC1; C=CC(OC(C)=[N])C1CCC1 + [H]; 408
trimethylsilyl: C=CC(OC(C)=N)[Si](C)(C)C; C=CC(OC(C)=[N])[Si](C)(C)C + [H]; 409
vinyl: C=CC(C=C)OC(C)=N; C=CC(C=C)OC(C)=[N] + [H]; 410
4-methylphenyl: C=CC(OC(C)=N)c1ccc(C)cc1; C=CC(OC(C)=[N])c1ccc(C)cc1 + [H]; 410
cyclopropyl: C=CC(OC(C)=N)C1CC1; C=CC(OC(C)=[N])C1CC1 + [H]; 410
2-furyl: C=CC(OC(C)=N)c1ccco1; C=CC(OC(C)=[N])c1ccco1 + [H]; 410
ethyl: C=CC(CC)OC(C)=N; C=CC(CC)OC(C)=[N] + [H]; 410
methyl: C=CC(C)OC(C)=N; C=CC(C)OC(C)=[N] + [H]; 410
2-thienyl: C=CC(OC(C)=N)c1cccs1; C=CC(OC(C)=[N])c1cccs1 + [H]; 410
isopropenyl: C=CC(OC(C)=N)C(=C)C; C=CC(OC(C)=[N])C(=C)C + [H]; 410
propynyl: C=CC(C#CC)OC(C)=N; C=CC(C#CC)OC(C)=[N] + [H]; 411
phenoxy: C=CC(OC(C)=N)Oc1ccccc1; C=CC(OC(C)=[N])Oc1ccccc1 + [H]; 411
4-fluorophenyl: C=CC(OC(C)=N)c1ccc(F)cc1; C=CC(OC(C)=[N])c1ccc(F)cc1 + [H]; 411
benzyl: C=CC(Cc1ccccc1)OC(C)=N; C=CC(Cc1ccccc1)OC(C)=[N] + [H]; 411
methoxymethyl: C=CC(COC)OC(C)=N; C=CC(COC)OC(C)=[N] + [H]; 411
2-oxopropyl: C=CC(CC(C)=O)OC(C)=N; C=CC(CC(C)=O)OC(C)=[N] + [H]; 411
methylthio: C=CC(OC(C)=N)SC; C=CC(OC(C)=[N])SC + [H]; 411
4-pyridyl: C=CC(OC(C)=N)c1ccncc1; C=CC(OC(C)=[N])c1ccncc1 + [H]; 412
dimethylphosphino: C=CC(OC(C)=N)P(C)C; C=CC(OC(C)=[N])P(C)C + [H]; 412
acetoxy: C=CC(OC(C)=N)OC(C)=O; C=CC(OC(C)=[N])OC(C)=O + [H]; 412
4-(trifluoromethyl)phenyl: C=CC(OC(C)=N)c1ccc(C(F)(F)F)cc1; C=CC(OC(C)=[N])c1ccc(C(F)(F)F)cc1 + [H]; 412
fluoromethyl: C=CC(CF)OC(C)=N; C=CC(CF)OC(C)=[N] + [H]; 412
amino: C=CC(N)OC(C)=N; C=CC(N)OC(C)=[N] + [H]; 412
propargyl: C#CCC(C=C)OC(C)=N; C#CCC(C=C)OC(C)=[N] + [H]; 412
acetamido: C=CC(NC(C)=O)OC(C)=N; C=CC(NC(C)=O)OC(C)=[N] + [H]; 412
fluoro: C=CC(F)OC(C)=N; C=CC(F)OC(C)=[N] + [H]; 413
4-cyanophenyl: C=CC(OC(C)=N)c1ccc(C#N)cc1; C=CC(OC(C)=[N])c1ccc(C#N)cc1 + [H]; 413
ethynyl: C#CC(C=C)OC(C)=N; C#CC(C=C)OC(C)=[N] + [H]; 413
trifluoromethyl: C=CC(OC(C)=N)C(F)(F)F; C=CC(OC(C)=[N])C(F)(F)F + [H]; 413
mercapto: C=CC(S)OC(C)=N; C=CC(S)OC(C)=[N] + [H]; 414
trifluoromethoxy: C=CC(OC(C)=N)OC(F)(F)F; C=CC(OC(C)=[N])OC(F)(F)F + [H]; 414
chloro: C=CC(Cl)OC(C)=N; C=CC(Cl)OC(C)=[N] + [H]; 414
cyanomethyl: C=CC(CC#N)OC(C)=N; C=CC(CC#N)OC(C)=[N] + [H]; 415
carbamoyl: C=CC(OC(C)=N)C(N)=O; C=CC(OC(C)=[N])C(N)=O + [H]; 415
difluoromethyl: C=CC(OC(C)=N)C(F)F; C=CC(OC(C)=[N])C(F)F + [H]; 415
methoxycarbonyl: C=CC(OC(C)=N)C(=O)OC; C=CC(OC(C)=[N])C(=O)OC + [H]; 416
silyl: C=CC([SiH3])OC(C)=N; C=CC([SiH3])OC(C)=[N] + [H]; 416
methylsulfonyl: C=CC(OC(C)=N)S(C)(=O)=O; C=CC(OC(C)=[N])S(C)(=O)=O + [H]; 418
hydroxymethyl: C=CC(CO)OC(C)=N; C=CC(CO)OC(C)=[N] + [H]; 419

Proton affinity:

substituent: molecule; product; proton affinity (kJ/mol)
methylsulfonyl: C#Cc1ncccc1S(C)(=O)=O; C#Cc1[nH+]cccc1S(C)(=O)=O; 901
fluoro: C#Cc1ncccc1F; C#Cc1[nH+]cccc1F; 909
cyanomethyl: C#Cc1ncccc1CC#N; C#Cc1[nH+]cccc1CC#N; 912
chloro: C#Cc1ncccc1Cl; C#Cc1[nH+]cccc1Cl; 914
bromo: C#Cc1ncccc1Br; C#Cc1[nH+]cccc1Br; 916
carboxy: C#Cc1ncccc1C(=O)O; C#Cc1[nH+]cccc1C(=O)O; 922
hydroxy: C#Cc1ncccc1O; C#Cc1[nH+]cccc1O; 926
ethynyl: C#Cc1cccnc1C#C; C#Cc1ccc[nH+]c1C#C; 928
H: C#Cc1ccccn1 (2-ethynylpyridine); C#Cc1cccc[nH+]1; 931
acetamido: C#Cc1ncccc1NC(C)=O; C#Cc1[nH+]cccc1NC(C)=O; 939
vinyl: C#Cc1ncccc1C=C; C#Cc1[nH+]cccc1C=C; 942
methyl: C#Cc1ncccc1C; C#Cc1[nH+]cccc1C; 944
phenyl: C#Cc1ncccc1-c1ccccc1; C#Cc1[nH+]cccc1-c1ccccc1; 950
methylthio: C#Cc1ncccc1SC; C#Cc1[nH+]cccc1SC; 951
tert-butyl: C#Cc1ncccc1C(C)(C)C; C#Cc1[nH+]cccc1C(C)(C)C; 955